Conformers, calculated (isolated molecules, atoms numbered as in the SMILES, hydrogens last, from a machine-learned potential, ±0.4 kJ/mol):

OCc1ccnc(Br)c1:

conformer	shape	relative energy (kJ/mol)
1	H10-O1-C2-C3 -67°; O1-C2-C3-C4 -30°	0.00
2	H10-O1-C2-C3 67°; O1-C2-C3-C4 -161°	0.11
3	H10-O1-C2-C3 179°; O1-C2-C3-C4 180°	1.11
4	H10-O1-C2-C3 -180°; O1-C2-C3-C4 0°	1.19

COc1c(F)ccc(Cl)c1CO:

conformer	shape	relative energy (kJ/mol)
1	C1-O2-C3-C4 -84°; C8-C10-C11-O12 75°; C10-C11-O12-H20 -68°	0.00
2	C1-O2-C3-C4 -42°; C8-C10-C11-O12 -116°; C10-C11-O12-H20 -64°	1.52
3	C1-O2-C3-C4 -76°; C8-C10-C11-O12 99°; C10-C11-O12-H20 -176°	6.74

O=[N+]([O-])N/C=C\Br:

conformer	shape	relative energy (kJ/mol)
1	O1-N2-N4-C5 -167°; N2-N4-C5-C6 163°	0.00
2	O1-N2-N4-C5 160°; N2-N4-C5-C6 78°	25.45

C=CCOC(=O)[C@H](N)S:

conformer	shape	relative energy (kJ/mol)
1	C1-C2-C3-O4 0°; C2-C3-O4-C5 89°; C3-O4-C5-O6 3°; O4-C5-C7-N8 -142°; C5-C7-N8-H16 -167°	0.00
2	C1-C2-C3-O4 -117°; C2-C3-O4-C5 -82°; C3-O4-C5-O6 3°; O4-C5-C7-N8 -143°; C5-C7-N8-H16 -166°	1.10
3	C1-C2-C3-O4 -124°; C2-C3-O4-C5 -174°; C3-O4-C5-O6 2°; O4-C5-C7-N8 -141°; C5-C7-N8-H16 -47°	1.77
4	C1-C2-C3-O4 -118°; C2-C3-O4-C5 -81°; C3-O4-C5-O6 2°; O4-C5-C7-N8 -157°; C5-C7-N8-H16 -44°	5.36
5	C1-C2-C3-O4 123°; C2-C3-O4-C5 175°; C3-O4-C5-O6 2°; O4-C5-C7-N8 -157°; C5-C7-N8-H16 -167°	5.95

CS/C=C(/N)C1CC1:

conformer	shape	relative energy (kJ/mol)
1	C1-S2-C3-C4 -125°; C3-C4-N5-H13 -9°; C3-C4-C6-C7 164°	0.00
2	C1-S2-C3-C4 -119°; C3-C4-N5-H13 154°; C3-C4-C6-C7 64°	6.51
3	C1-S2-C3-C4 60°; C3-C4-N5-H13 -15°; C3-C4-C6-C7 45°	7.11

CS/C=C(\N)C1CC1:

conformer	shape	relative energy (kJ/mol)
1	C1-S2-C3-C4 80°; C3-C4-N5-H13 19°; C3-C4-C6-C7 -28°	0.00
2	C1-S2-C3-C4 -123°; C3-C4-N5-H13 16°; C3-C4-C6-C7 -29°	0.91
3	C1-S2-C3-C4 -78°; C3-C4-N5-H13 -23°; C3-C4-C6-C7 -98°	2.65
4	C1-S2-C3-C4 -122°; C3-C4-N5-H13 19°; C3-C4-C6-C7 98°	4.28